Heats of reaction (calculated, gas phase, 298.15 K, from a machine-learned potential, ±0.9 kcal/mol)

reaction: type | ΔH (kcal/mol) | Gibbs energy of reaction (kcal/mol)
C=CCOC(=O)c1cccc(C(C)(C)C)c1 + chlorine, ClCl ⇌ C=CCOC(=O)c1ccc(Cl)c(C(C)(C)C)c1 + hydrogen chloride, Cl: chlorination of the aromatic ring | -26.0 | -25.2
C=CCOC(=O)c1cccc(C(C)(C)C)c1 + nitric acid, O[N+](=O)[O-] ⇌ C=CCOC(=O)c1cc(C(C)(C)C)ccc1[N+](=O)[O-] + water, O: nitration of the aromatic ring with nitric acid | -24.6 | -23.0
C=CCOC(=O)c1cccc(C(C)(C)C)c1 + water, O ⇌ CC(C)(C)c1cccc(C(=O)OCCCO)c1: addition of water to the C=C bond | -12.9 | -0.2
C=CCOC(=O)c1cccc(C(C)(C)C)c1 + chlorine, ClCl ⇌ C=CC(Cl)OC(=O)c1cccc(C(C)(C)C)c1 + hydrogen chloride, Cl: chlorination of a saturated carbon | -29.9 | -28.9
C=CCOC(=O)c1cccc(C(C)(C)C)c1 + bromine, BrBr ⇌ CC(C)(C)c1cccc(C(=O)OCC(Br)CBr)c1: addition of bromine to the C=C bond | -29.7 | -17.1
C=CCOC(=O)c1cccc(C(C)(C)C)c1 + nitric acid, O[N+](=O)[O-] ⇌ C=CCOC(=O)c1cc([N+](=O)[O-])cc(C(C)(C)C)c1 + water, O: nitration of the aromatic ring with nitric acid | -30.5 | -28.9
C=CCOC(=O)c1cccc(C(C)(C)C)c1 + methane, C ⇌ C=CCOC(=O)c1cccc(C(C)C)c1 + ethane, CC: exchange of groups with methane | 3.8 | 2.1
C=CCOC(=O)c1cccc(C(C)(C)C)c1 + chlorine, ClCl ⇌ C=CCOC(=O)c1cc(C(C)(C)C)ccc1Cl + hydrogen chloride, Cl: chlorination of the aromatic ring | -24.7 | -23.9